# Enthalpies of homolysis, calculated (gas phase, 298.15 K, ±0.02 eV)

## COCOCCCO

bond: radicals formed, enthalpy of homolysis (eV)
O-H: COCOCCC[O] + hydrogen atom ([H]), 4.615
C-H: COCOC[CH]CO + hydrogen atom ([H]), 4.375
C-H: CO[CH]OCCCO + hydrogen atom ([H]), 4.230
C-H: [CH2]OCOCCCO + hydrogen atom ([H]), 4.220
C-H: COCO[CH]CCO + hydrogen atom ([H]), 4.170
C-O: [CH2]CCOCOC + hydroxyl radical ([OH]), 4.154
C-H: COCOCC[CH]O + hydrogen atom ([H]), 4.062
C-O: [CH2]OC + [O]CCCO, 3.889
C-C: [CH2]OCOC + [CH2]CO, 3.869
C-O: methoxy radical (C[O]) + [CH2]OCCCO, 3.868
C-C: [CH2]COCOC + [CH2]O, 3.850
C-O: COC[O] + [CH2]CCO, 3.781
C-O: methyl radical ([CH3]) + [O]COCCCO, 3.623

## COCOCCO

O-H: COCOCC[O] + hydrogen atom ([H]), 4.666
C-H: CO[CH]OCCO + hydrogen atom ([H]), 4.245
C-H: [CH2]OCOCCO + hydrogen atom ([H]), 4.236
C-H: COCO[CH]CO + hydrogen atom ([H]), 4.224
C-O: [CH2]COCOC + hydroxyl radical ([OH]), 4.193
C-H: COCOC[CH]O + hydrogen atom ([H]), 4.065
C-O: [CH2]OC + [O]CCO, 3.900
C-O: methoxy radical (C[O]) + [CH2]OCCO, 3.888
C-O: COC[O] + [CH2]CO, 3.793
C-C: [CH2]OCOC + [CH2]O, 3.747
C-O: methyl radical ([CH3]) + [O]COCCO, 3.641

## COCOCCl

C-H: CO[CH]OCCl + hydrogen atom ([H]), 4.272
C-H: COCO[CH]Cl + hydrogen atom ([H]), 4.234
C-H: [CH2]OCOCCl + hydrogen atom ([H]), 4.226
C-O: methoxy radical (C[O]) + [CH2]OCCl, 3.909
C-O: [CH2]OC + [O]CCl, 3.839
C-O: COC[O] + [CH2]Cl, 3.698
C-Cl: [CH2]OCOC + chlorine atom ([Cl]), 3.624
C-O: methyl radical ([CH3]) + [O]COCCl, 3.601

## COCOCN(C)C

C-H: CO[CH]OCN(C)C + hydrogen atom ([H]), 4.208
C-H: [CH2]OCOCN(C)C + hydrogen atom ([H]), 4.201
C-H: COCO[CH]N(C)C + hydrogen atom ([H]), 4.062
C-H: [CH2]N(C)COCOC + hydrogen atom ([H]), 4.057
C-O: methoxy radical (C[O]) + [CH2]OCN(C)C, 3.832
C-O: [CH2]OC + CN(C)C[O], 3.820
C-O: methyl radical ([CH3]) + CN(C)COC[O], 3.613
C-N: [CH2]OCOC + C[N]C, 3.514
C-O: COC[O] + [CH2]N(C)C, 3.504
C-N: C[N]COCOC + methyl radical ([CH3]), 3.499

## COCOCNC(C)=O

N-H: COCOC[N]C(C)=O + hydrogen atom ([H]), 4.776
C-H: [CH2]C(=O)NCOCOC + hydrogen atom ([H]), 4.266
C-H: [CH2]OCOCNC(C)=O + hydrogen atom ([H]), 4.261
C-H: CO[CH]OCNC(C)=O + hydrogen atom ([H]), 4.222
C-N: COCOC[NH] + acetyl radical (C[C]=O), 4.178
C-N: [CH2]OCOC + CC([NH])=O, 4.173
C-H: COCO[CH]NC(C)=O + hydrogen atom ([H]), 4.125
C-O: methoxy radical (C[O]) + [CH2]OCNC(C)=O, 3.913
C-O: [CH2]OC + CC(=O)NC[O], 3.864
C-C: COCOCN[C]=O + methyl radical ([CH3]), 3.830
C-O: methyl radical ([CH3]) + CC(=O)NCOC[O], 3.583
C-O: COC[O] + [CH2]NC(C)=O, 3.547

## COCOCOC(C)=O

C-H: COCO[CH]OC(C)=O + hydrogen atom ([H]), 4.277
C-H: [CH2]C(=O)OCOCOC + hydrogen atom ([H]), 4.273
C-H: CO[CH]OCOC(C)=O + hydrogen atom ([H]), 4.251
C-H: [CH2]OCOCOC(C)=O + hydrogen atom ([H]), 4.225
C-O: COCOC[O] + acetyl radical (C[C]=O), 4.155
C-C: COCOCO[C]=O + methyl radical ([CH3]), 4.054
C-O: methoxy radical (C[O]) + [CH2]OCOC(C)=O, 3.859
C-O: [CH2]OCOC + CC([O])=O, 3.858
C-O: COC[O] + [CH2]OC(C)=O, 3.786
C-O: [CH2]OC + CC(=O)OC[O], 3.761
C-O: methyl radical ([CH3]) + CC(=O)OCOC[O], 3.585

## COCOCOC(F)(F)F

C-F: COCOCO[C](F)F + fluorine atom ([F]), 5.528
C-O: COCOC[O] + F[C](F)F, 4.380
C-H: COCO[CH]OC(F)(F)F + hydrogen atom ([H]), 4.309
C-O: [CH2]OCOC + [O]C(F)(F)F, 4.298
C-H: CO[CH]OCOC(F)(F)F + hydrogen atom ([H]), 4.233
C-H: [CH2]OCOCOC(F)(F)F + hydrogen atom ([H]), 4.230
C-O: methoxy radical (C[O]) + [CH2]OCOC(F)(F)F, 3.886
C-O: COC[O] + [CH2]OC(F)(F)F, 3.852
C-O: [CH2]OC + [O]COC(F)(F)F, 3.813
C-O: methyl radical ([CH3]) + [O]COCOC(F)(F)F, 3.583

## COCOCS(C)(=O)=O

C-H: [CH2]S(=O)(=O)COCOC + hydrogen atom ([H]), 4.540
C-H: CO[CH]OCS(C)(=O)=O + hydrogen atom ([H]), 4.307
C-H: [CH2]OCOCS(C)(=O)=O + hydrogen atom ([H]), 4.236
C-H: COCO[CH]S(C)(=O)=O + hydrogen atom ([H]), 4.185
C-O: [CH2]OC + CS(=O)(=O)C[O], 3.968
C-O: methoxy radical (C[O]) + [CH2]OCS(C)(=O)=O, 3.933
C-O: COC[O] + [CH2]S(C)(=O)=O, 3.746
C-O: methyl radical ([CH3]) + CS(=O)(=O)COC[O], 3.591
C-S: COCOC[S](=O)=O + methyl radical ([CH3]), 3.093
C-S: [CH2]OCOC + C[S](=O)=O, 2.943